Conformers, calculated (gas phase, atoms numbered as in the SMILES, hydrogens last, ±0.004 eV)

C=C[C@@H](C[C@H](C=C)C1CCC1)c1ccncc1:

conformer,shape,ΔE (eV)
1,C1-C2-C3-C4 117°; C2-C3-C4-C5 -66°; C3-C4-C5-C6 -64°; C4-C5-C6-C7 122°; C4-C5-C8-C9 -66°,0.000
2,C1-C2-C3-C4 117°; C2-C3-C4-C5 -180°; C3-C4-C5-C6 -168°; C4-C5-C6-C7 120°; C4-C5-C8-C9 -74°,0.049
3,C1-C2-C3-C4 117°; C2-C3-C4-C5 -67°; C3-C4-C5-C6 -64°; C4-C5-C6-C7 123°; C4-C5-C8-C9 66°,0.057
4,C1-C2-C3-C4 115°; C2-C3-C4-C5 177°; C3-C4-C5-C6 -179°; C4-C5-C6-C7 116°; C4-C5-C8-C9 60°,0.066
5,C1-C2-C3-C4 -1°; C2-C3-C4-C5 -180°; C3-C4-C5-C6 -175°; C4-C5-C6-C7 119°; C4-C5-C8-C9 61°,0.073

C=C[C@H](C[C@H](C=C)C1CCC1)c1ccncc1:

conformer,shape,ΔE (eV)
1,C1-C2-C3-C4 -114°; C2-C3-C4-C5 179°; C3-C4-C5-C6 -63°; C4-C5-C6-C7 122°; C4-C5-C8-C9 -171°,0.000
2,C1-C2-C3-C4 2°; C2-C3-C4-C5 176°; C3-C4-C5-C6 -62°; C4-C5-C6-C7 125°; C4-C5-C8-C9 67°,0.056
3,C1-C2-C3-C4 -115°; C2-C3-C4-C5 176°; C3-C4-C5-C6 -67°; C4-C5-C6-C7 119°; C4-C5-C8-C9 -60°,0.092
4,C1-C2-C3-C4 -120°; C2-C3-C4-C5 61°; C3-C4-C5-C6 -176°; C4-C5-C6-C7 119°; C4-C5-C8-C9 60°,0.117
5,C1-C2-C3-C4 -117°; C2-C3-C4-C5 179°; C3-C4-C5-C6 -66°; C4-C5-C6-C7 -20°; C4-C5-C8-C9 173°,0.118